**Computed geometry (gas phase, Å, at the energy minimum)**

43
C13H20BCl2N3O4
C -1.8681 -0.1532 2.9314
C 0.1471 -2.0715 1.5676
H -2.8048 0.2510 3.3113
B -2.3628 -2.0460 4.6086
O 3.1063 0.5899 -2.5373
C 0.6498 -0.6292 1.4619
N 0.8247 0.7721 -1.2403
Cl -0.0730 -0.0838 -3.6825
C -1.7592 0.2322 1.4603
H -0.5378 -2.3069 0.7473
C 1.5886 2.4348 -5.2307
H 1.6166 0.1640 -1.0791
N 2.4561 1.8084 -4.3341
H 0.1546 2.8047 -1.9458
H 0.1779 -2.0747 3.7022
H -2.5694 -1.4631 6.4426
H 1.5506 -0.5979 0.8459
C 2.3736 2.8600 -6.2494
C 2.2197 1.1480 -3.1360
H -2.9023 -3.8849 4.2032
H 0.0063 1.3865 1.1686
H -1.2184 0.9781 -0.9772
H 0.9956 -2.7483 1.4573
C 0.7779 1.1379 -2.5867
N 3.7065 2.5251 -6.0305
H 4.5773 1.4837 -4.3959
O 0.0887 2.3261 -2.7795
O -2.2678 -1.1187 5.5987
Cl -2.6378 1.7899 1.1819
C -0.5199 -2.3646 2.9097
H 2.0718 3.3893 -7.1350
H 0.5355 2.5075 -5.0492
C 3.7216 1.9006 -4.8956
H -1.0758 0.3243 3.5113
O -2.8473 -3.2813 4.9434
H -0.6709 -0.6929 -0.9475
H -2.5879 -2.1014 2.4352
C -0.3457 0.3898 0.8950
C -0.4204 0.3248 -0.6269
C -1.8728 -1.6730 3.1515
H 0.9716 -0.3023 2.4526
H -0.6572 -3.4449 3.0073
H -2.3192 -0.4901 0.8642
SMILES: O=C(n1ccnc1)[C@@](O)(Cl)NC[C@@H]1CCC[C@@H](B(O)O)C[C@H]1Cl

43
C17H21N3OS
H 2.4645 -4.2861 -2.5710
H -2.7532 3.1273 0.0103
H 4.8396 -3.8757 -2.0847
C 1.7282 -2.6455 -1.4343
C -0.6307 0.6279 0.9252
C 4.0932 -3.2171 -1.6645
H 0.2793 1.4725 -1.3847
H -3.9808 -0.4359 1.0033
N -2.7157 -1.0522 2.5157
C 2.7348 -3.4504 -1.9411
S -0.2608 0.2037 2.6710
C -2.6168 1.1049 -0.6746
H -3.0884 -0.3545 3.1485
O -0.6260 -1.2362 -0.6047
C 3.4792 -1.3334 -0.3427
H 5.5216 -1.9756 -0.6449
H 0.6902 -2.8290 -1.6494
H 0.9618 3.0078 -0.9552
H -3.2479 2.9188 -1.6458
H -2.6427 -1.4454 0.4810
C -0.0418 2.0307 0.6758
H -0.9449 -2.0528 2.1642
N 1.4152 -0.5855 0.0411
C 2.1283 -1.5765 -0.6263
H -2.4963 1.4336 1.4274
C 3.4715 -0.1765 0.4985
H -1.0547 4.1683 -1.2080
C -2.4951 2.6114 -0.9180
H -3.6716 0.8332 -0.7631
C -1.1310 3.0985 -1.4139
C -2.9145 -0.6217 1.1374
N 2.2596 0.2551 0.7212
C -1.3316 -1.2726 2.8210
C 4.4794 -2.1599 -0.8638
H -0.6885 2.7462 1.1887
H -1.2107 -1.5989 3.8520
C -2.1663 0.6577 0.7259
C 0.0196 -0.4526 0.0576
H 4.3082 0.3401 0.9391
H -1.0834 2.9943 -2.4998
H 0.9348 2.0829 1.1446
C 0.0803 2.3818 -0.8124
H -2.0961 0.5372 -1.4468
SMILES: O=C(n1ncc2ccccc21)[C@@]12CCCCC[C@H]1CNCS2

38
C12H15F4N5O2
C -1.4915 -0.3937 1.6664
F 2.7845 0.4045 -3.2141
H -1.9449 -2.5121 -2.1852
H -0.2415 -2.1393 -2.2141
H -0.7973 1.1966 -0.4147
H 0.1273 -2.4773 1.5766
C 1.6600 1.2173 0.7054
N -2.1092 3.0511 2.0575
C -1.1503 -2.0314 -1.6146
H -4.0302 3.0099 3.0192
C 3.3973 1.3215 -2.4578
H 0.6241 0.6438 2.4803
N -3.1777 1.1481 2.5223
H -0.6316 -3.7534 -0.4224
O 2.6999 1.6561 -1.3565
N 0.7963 0.2576 -1.3266
C -0.2444 -0.5031 0.8075
H -1.5831 -0.0432 -2.3750
O -2.0777 -1.2993 2.1771
C -0.4503 0.1786 -0.5771
C -3.2131 2.4612 2.5895
H -2.4559 -0.4763 -0.9152
H -1.9227 -2.7777 0.2470
N -1.3570 2.0816 1.6366
C -1.4877 -0.5569 -1.4176
H 0.9526 -0.4921 -1.9797
H 1.0406 -2.0605 0.1378
F 3.5605 2.4155 -3.1843
C 0.9476 0.1708 1.5550
C 0.0538 -1.9976 0.6003
C -0.9653 -2.7264 -0.2717
N -2.0079 0.9477 1.9167
H 1.6523 -0.6133 1.8298
F 2.8313 -0.4236 -0.5200
F 4.6046 0.8433 -2.1683
H 1.0427 2.1051 0.5837
H 2.6013 1.5128 1.1623
C 1.9626 0.6543 -0.6562
SMILES: O=C(n1ncnn1)[C@@]12CCCC[C@@H]1N[C@@](F)(OC(F)(F)F)CC2

38
C12H15F4N5O2
C 1.5662 -0.4389 1.7357
H 1.3446 -1.5340 -0.0686
H -1.6526 -0.7435 -1.6644
H -0.8331 1.7475 2.9055
C 1.0773 -0.5378 0.2941
C -0.7875 -0.1545 -1.3694
H 0.6615 -1.5607 -2.1554
C -1.1118 -1.6140 0.6609
H 0.1584 -0.3326 -3.3102
H 1.4780 1.7003 2.0280
H 1.2334 -1.3352 2.2594
F 2.7419 -0.3243 -2.4020
N 1.6998 0.5077 -0.5164
C -0.8994 0.8941 0.9376
N -3.3654 -0.7157 0.1461
F 3.3458 2.3754 -1.6562
C -0.4593 0.8602 2.3944
F 2.1465 3.5609 -2.9987
H 1.3948 0.7605 3.5096
H -0.8934 -0.0048 2.9081
H 2.6583 -0.4700 1.7290
C 2.5791 2.3348 -2.7519
C 1.6122 0.3065 -1.9063
C -0.4542 -0.3484 0.1424
N -2.5665 -1.6358 0.6997
C -4.4794 -2.2816 1.0457
H -1.0607 0.8885 -1.5268
H -5.3278 -2.8534 1.3723
N -3.2344 -2.6390 1.2706
H -0.4228 1.7454 0.4478
H 2.6378 0.7368 -0.2227
O -0.5458 -2.5979 1.0344
F 3.3610 1.9679 -3.7614
C 1.0599 0.7942 2.4728
O 1.5020 1.5383 -2.6184
N -4.5816 -1.1119 0.3576
C 0.3909 -0.5111 -2.2635
H -1.9738 1.0260 0.8405
SMILES: O=C(n1ncnn1)[C@@]12CCCC[C@@H]1N[C@](F)(OC(F)(F)F)CC2

38
C12H15F4N5O2
H -0.4497 2.5137 -1.1387
N -1.0165 1.0249 3.4485
O 3.5128 -0.1363 -0.6392
N -1.7468 -0.8684 2.5252
C -2.7938 0.8959 -0.9599
N -2.0910 -0.9026 3.7755
H -2.8042 1.6201 -0.1395
F 4.3724 -2.2022 -0.5279
H -3.8357 0.6976 -1.2119
C -2.1276 -0.3987 -0.5021
C 1.5666 -1.2722 0.4134
C 2.1704 -0.5503 -0.7756
F 2.1539 -1.4416 -1.8531
C -0.5705 0.7831 1.0654
C -1.6354 0.2580 4.3186
H -0.0832 -0.3256 -2.1340
H -2.1675 0.8088 -3.0080
N -1.1014 0.2889 2.3399
H -2.6653 -0.8555 0.3252
H 1.9343 1.1425 -1.8085
F 5.6192 -0.4558 -0.3550
H -0.0661 -2.1388 -0.6862
O -0.1396 1.8933 1.0703
H 1.7412 -0.6602 1.2986
H 2.0698 -2.2259 0.5519
C 0.0492 0.4356 -1.3512
H -0.3668 -1.9989 1.0361
H -2.5317 2.4337 -2.4571
H -0.0666 2.0164 -2.7818
C -0.5856 1.7179 -1.8676
C -2.0665 1.4936 -2.1612
C 4.4277 -0.9521 -0.0783
H -1.7663 0.5214 5.3515
C -0.6530 -0.1715 -0.1205
N 1.4673 0.6311 -1.0707
H -2.1324 -1.1188 -1.3250
F 4.3046 -1.0082 1.2509
C 0.0737 -1.4928 0.1822
SMILES: O=C(n1ncnn1)[C@@]12CCCC[C@H]1N[C@@](F)(OC(F)(F)F)CC2

25
C6H6FN7O5
O -0.5240 2.1639 -1.5495
H 0.0180 2.0019 0.9059
H -1.4495 -1.4429 -2.3167
C 0.0099 -0.3743 -0.6896
C 1.0893 0.3175 0.1769
H -0.5939 2.4710 -2.4548
O 1.1002 -3.5533 1.5663
F 2.2707 0.0478 -0.4368
N -3.4125 -0.8198 -0.0075
N -2.9318 -0.2059 1.1226
N 1.0123 -2.4140 0.8232
C 0.7596 2.5065 -1.0417
O -2.3643 -1.4907 -1.9842
N 1.3264 -3.2057 2.8888
N 1.3744 -1.9544 2.9727
C 1.1787 -1.4753 1.7002
O 1.1558 -0.1616 1.4968
N -1.6807 0.0278 1.0618
C 0.9001 1.8160 0.2958
H 0.8432 3.5841 -0.8944
H 1.7772 2.1834 0.8274
O 0.2422 -0.8007 -1.7910
H 1.5500 2.1859 -1.7240
N -1.2720 -0.4504 -0.1621
C -2.3795 -0.9567 -0.7861
SMILES: O=C(n1nnnc1O)[C@@](F)(CCO)Oc1nnon1